**Calculated enthalpies of homolysis (gas phase, 298.15 K, from a machine-learned potential, ±0.02 eV)**

SCC=CCl

bond: radicals formed, enthalpy of homolysis (eV)
C-H: SC[C]=CCl + [H], 4.758
C-H: SCC=[C]Cl + [H], 4.742
C-C: [CH2]S + [CH]=CCl, 4.169
C-Cl: [CH]=CCS + [Cl], 4.139
S-H: [S]CC=CCl + [H], 3.807
C-H: S[CH]C=CCl + [H], 3.563
C-S: [SH] + [CH2]C=CCl, 2.553

O=C(NC(Cl)Cc1ccccc1)c1ccccc1

C-H: O=C(NC(Cl)Cc1cc[c]cc1)c1ccccc1 + [H], 4.899
C-H: O=C(NC(Cl)Cc1ccccc1)c1c[c]ccc1 + [H], 4.896
C-H: O=C(NC(Cl)Cc1ccccc1)c1cc[c]cc1 + [H], 4.895
C-H: O=C(NC(Cl)Cc1c[c]ccc1)c1ccccc1 + [H], 4.885
C-H: O=C(NC(Cl)Cc1[c]cccc1)c1ccccc1 + [H], 4.871
C-H: O=C(NC(Cl)Cc1ccccc1)c1[c]cccc1 + [H], 4.815
N-H: O=C([N]C(Cl)Cc1ccccc1)c1ccccc1 + [H], 4.650
C-C: [CH2]C(Cl)NC(=O)c1ccccc1 + [c]1ccccc1, 4.549
C-C: O=[C]NC(Cl)Cc1ccccc1 + [c]1ccccc1, 4.458
C-N: O=[C]c1ccccc1 + [NH]C(Cl)Cc1ccccc1, 4.222
C-H: O=C(N[C](Cl)Cc1ccccc1)c1ccccc1 + [H], 4.137
C-N: [NH]C(=O)c1ccccc1 + Cl[CH]Cc1ccccc1, 4.134
C-H: O=C(NC(Cl)[CH]c1ccccc1)c1ccccc1 + [H], 3.941
C-Cl: O=C(N[CH]Cc1ccccc1)c1ccccc1 + [Cl], 3.426
C-C: O=C(N[CH]Cl)c1ccccc1 + [CH2]c1ccccc1, 3.276

CN(C=Cc1cccs1)CF

C-C: [CH]=CN(C)CF + [c]1cccs1, 5.353
C-H: CN(C=Cc1cc[c]s1)CF + [H], 5.100
C-H: CN(C=Cc1[c]ccs1)CF + [H], 5.008
C-H: CN(C=Cc1c[c]cs1)CF + [H], 4.998
C-F: [CH2]N(C)C=Cc1cccs1 + [F], 4.689
C-H: CN([C]=Cc1cccs1)CF + [H], 4.679
C-H: CN(C=[C]c1cccs1)CF + [H], 4.462
C-N: C[N]CF + [CH]=Cc1cccs1, 4.319
C-H: CN([CH]F)C=Cc1cccs1 + [H], 4.213
C-H: [CH2]N(C=Cc1cccs1)CF + [H], 4.069
C-N: C[N]C=Cc1cccs1 + [CH2]F, 3.028
C-N: [CH3] + FC[N]C=Cc1cccs1, 2.743

O=CCNS(=O)(=O)CBr

N-H: O=CC[N]S(=O)(=O)CBr + [H], 4.550
C-H: O=CCNS(=O)(=O)[CH]Br + [H], 4.285
C-H: O=[C]CNS(=O)(=O)CBr + [H], 3.975
C-N: [CH2]C=O + [NH]S(=O)(=O)CBr, 3.618
C-H: O=C[CH]NS(=O)(=O)CBr + [H], 3.554
C-C: [CH]=O + [CH2]NS(=O)(=O)CBr, 3.408
N-S: [NH]CC=O + O=[S](=O)CBr, 3.335
C-S: O=CCN[S](=O)=O + [CH2]Br, 3.046
C-Br: [CH2]S(=O)(=O)NCC=O + [Br], 2.980

C=Cc1cocc1C1CC1

C-C: [CH]=C + [c]1cocc1C1CC1, 5.337
C-H: C=Cc1co[c]c1C1CC1 + [H], 5.190
C-H: C=Cc1[c]occ1C1CC1 + [H], 5.178
C-C: C=Cc1[c]coc1 + [CH]1CC1, 5.160
C-H: [CH]=Cc1cocc1C1CC1 + [H], 4.820
C-H: C=Cc1cocc1C1[CH]C1 + [H], 4.725
C-H: C=[C]c1cocc1C1CC1 + [H], 4.537
C-H: C=Cc1cocc1[C]1CC1 + [H], 4.300

CCOc1cccc(C(C)C)c1

C-H: CCOc1cc[c]c(C(C)C)c1 + [H], 4.899
C-H: CCOc1[c]ccc(C(C)C)c1 + [H], 4.891
C-H: CCOc1c[c]cc(C(C)C)c1 + [H], 4.864
C-H: CCOc1[c]c(C(C)C)ccc1 + [H], 4.850
C-H: [CH2]COc1cccc(C(C)C)c1 + [H], 4.456
C-O: CC[O] + CC(C)c1c[c]ccc1, 4.418
C-H: [CH2]C(C)c1cccc(OCC)c1 + [H], 4.399
C-C: CCOc1c[c]ccc1 + C[CH]C, 4.357
C-H: C[CH]Oc1cccc(C(C)C)c1 + [H], 4.163
C-C: [CH3] + [CH2]Oc1cccc(C(C)C)c1, 3.843
C-H: CCOc1cccc([C](C)C)c1 + [H], 3.785
C-C: C[CH]c1cccc(OCC)c1 + [CH3], 3.344
C-O: [CH2]C + CC(C)c1cccc([O])c1, 2.898

[N-]=[N+]=CC(=O)CCF

C-F: [CH2]CC(=O)C=[N+]=[N-] + [F], 4.872
C-H: [N-]=[N+]=[C]C(=O)CCF + [H], 4.599
C-H: [N-]=[N+]=CC(=O)C[CH]F + [H], 4.318
C-H: [N-]=[N+]=CC(=O)[CH]CF + [H], 4.076
C-C: [CH]=[N+]=[N-] + O=[C]CCF, 3.891
C-C: [CH2]C(=O)C=[N+]=[N-] + [CH2]F, 3.749
C-C: [N-]=[N+]=C[C]=O + [CH2]CF, 3.639

O=C1OC(C(F)(F)F)CC1C1CC1

C-F: O=C1OC([C](F)F)CC1C1CC1 + [F], 5.513
C-H: O=C1OC(C(F)(F)F)CC1C1[CH]C1 + [H], 4.730
C-H: O=C1OC(C(F)(F)F)CC1[C]1CC1 + [H], 4.596
C-H: O=C1OC(C(F)(F)F)[CH]C1C1CC1 + [H], 4.337
C-H: O=C1O[C](C(F)(F)F)CC1C1CC1 + [H], 4.260
C-C: O=C1O[CH]CC1C1CC1 + F[C](F)F, 4.155
C-C: O=C1[CH]CC(C(F)(F)F)O1 + [CH]1CC1, 4.067
C-H: O=C1OC(C(F)(F)F)C[C]1C1CC1 + [H], 3.802